Calculated conformers of NC[C@H]1CC[C@H]2CC[C@H]21 (isolated molecules, atoms numbered as in the SMILES, hydrogens last, machine-learned potential, ±0.1 kcal/mol)

conformer	shape	energy above the lowest (kcal/mol)
1	H10-N1-C2-C3 59°; N1-C2-C3-C4 -179°	0.00
2	H10-N1-C2-C3 178°; N1-C2-C3-C4 180°	0.20
3	H10-N1-C2-C3 -177°; N1-C2-C3-C4 62°	0.44
4	H10-N1-C2-C3 -75°; N1-C2-C3-C4 -60°	2.20
5	H10-N1-C2-C3 56°; N1-C2-C3-C4 -60°	2.66